**Computed conformers (isolated molecules, atoms numbered as in the SMILES, hydrogens last, ±0.1 kcal/mol)**

**O=C(CCc1ccccc1)[C@H](O)CCO**

| conformer | shape | relative energy (kcal/mol) |
| --- | --- | --- |
| 1 | O1-C2-C3-C4 -31°; C2-C3-C4-C5 -69°; C3-C4-C5-C6 -76°; O1-C2-C11-O12 171°; C2-C11-O12-H26 -77°; hydrogen bond O12-H···O15 1.97 Å | 0.00 |
| 2 | O1-C2-C3-C4 -38°; C2-C3-C4-C5 -68°; C3-C4-C5-C6 -80°; O1-C2-C11-O12 2°; C2-C11-O12-H26 0°; hydrogen bond O12-H···O1 1.97 Å; hydrogen bond O15-H···O12 1.99 Å | 0.49 |
| 3 | O1-C2-C3-C4 -14°; C2-C3-C4-C5 179°; C3-C4-C5-C6 -91°; O1-C2-C11-O12 0°; C2-C11-O12-H26 0°; hydrogen bond O12-H···O1 1.95 Å; hydrogen bond O15-H···O12 1.99 Å | 1.00 |
| 4 | O1-C2-C3-C4 -129°; C2-C3-C4-C5 53°; C3-C4-C5-C6 41°; O1-C2-C11-O12 -2°; C2-C11-O12-H26 5°; hydrogen bond O12-H···O1 1.96 Å | 2.34 |
| 5 | O1-C2-C3-C4 -131°; C2-C3-C4-C5 178°; C3-C4-C5-C6 -76°; O1-C2-C11-O12 1°; C2-C11-O12-H26 0°; hydrogen bond O12-H···O1 1.97 Å | 2.89 |

**O=C1C=CC[C@H](c2ccccc2)C1**

| conformer | shape | relative energy (kcal/mol) |
| --- | --- | --- |
| 1 | C5-C6-C7-C8 -65° | 0.00 |
| 2 | C5-C6-C7-C8 -113° | 1.21 |

**C=CO[C@H](/C=C/[SiH3])C1CC1**

| conformer | shape | relative energy (kcal/mol) |
| --- | --- | --- |
| 1 | C1-C2-O3-C4 7°; C2-O3-C4-C5 -80°; O3-C4-C5-C6 -8°; O3-C4-C8-C9 -152° | 0.00 |
| 2 | C1-C2-O3-C4 7°; C2-O3-C4-C5 -79°; O3-C4-C5-C6 -15°; O3-C4-C8-C9 151° | 0.73 |
| 3 | C1-C2-O3-C4 2°; C2-O3-C4-C5 -73°; O3-C4-C5-C6 147°; O3-C4-C8-C9 93° | 0.77 |
| 4 | C1-C2-O3-C4 1°; C2-O3-C4-C5 -80°; O3-C4-C5-C6 -139°; O3-C4-C8-C9 -79° | 0.92 |
| 5 | C1-C2-O3-C4 175°; C2-O3-C4-C5 -72°; O3-C4-C5-C6 125°; O3-C4-C8-C9 -35° | 1.36 |